Conformers (calculated, gas phase, atoms numbered as in the SMILES, hydrogens last, from a machine-learned potential, ±0.004 eV):

**CC(C)[C@H]1C(=O)OC[C@@H]1CC(=O)O**

conformer: shape | ΔE (eV)
1: C1-C2-C4-C5 174°; C8-C9-C10-C11 63°; C9-C10-C11-O12 0°; C10-C11-O13-H27 180° | 0.000
2: C1-C2-C4-C5 -51°; C8-C9-C10-C11 65°; C9-C10-C11-O12 -2°; C10-C11-O13-H27 180° | 0.000
3: C1-C2-C4-C5 -63°; C8-C9-C10-C11 176°; C9-C10-C11-O12 -13°; C10-C11-O13-H27 178° | 0.017
4: C1-C2-C4-C5 -56°; C8-C9-C10-C11 69°; C9-C10-C11-O12 2°; C10-C11-O13-H27 -180° | 0.023
5: C1-C2-C4-C5 54°; C8-C9-C10-C11 70°; C9-C10-C11-O12 5°; C10-C11-O13-H27 -179° | 0.025

**C[C@H]1C[C@]2(CCO)CC[C@H](/C=N/O)C[C@H]2CO1**

1: C3-C4-C5-C6 -71°; C4-C5-C6-O7 -82°; C5-C6-O7-H28 -177°; C9-C10-C11-N12 -132°; C11-N12-O13-H35 180° | 0.000
2: C3-C4-C5-C6 -83°; C4-C5-C6-O7 61°; C5-C6-O7-H28 176°; C9-C10-C11-N12 10°; C11-N12-O13-H35 180° | 0.043
3: C3-C4-C5-C6 -75°; C4-C5-C6-O7 171°; C5-C6-O7-H28 177°; C9-C10-C11-N12 119°; C11-N12-O13-H35 -179° | 0.049
4: C3-C4-C5-C6 -70°; C4-C5-C6-O7 -80°; C5-C6-O7-H28 -71°; C9-C10-C11-N12 124°; C11-N12-O13-H35 180° | 0.066
5: C3-C4-C5-C6 -82°; C4-C5-C6-O7 62°; C5-C6-O7-H28 -72°; C9-C10-C11-N12 7°; C11-N12-O13-H35 -180° | 0.071